Heats of reaction, calculated (gas phase, 298.15 K, from a machine-learned potential, ±0.7 kcal/mol)

reaction,type,ΔH (kcal/mol)
OB(O)COB(O)O + ClCl → OB(O)OC(Cl)B(O)O + Cl,chlorination of a saturated carbon,-29.4
CC(=O)c1ccccc1NN + O[N+](=O)[O-] → CC(=O)c1cccc([N+](=O)[O-])c1NN + O,nitration of the aromatic ring with nitric acid,-24.3
CC(=O)c1ccccc1NN + CO → COC(C)(O)c1ccccc1NN,addition of methanol to the carbonyl group,-4.0
CC#CC=C=COc1ccccc1 + BrBr → CC#CC(Br)C(Br)=COc1ccccc1,addition of bromine to the C=C bond,-37.6
CC#CC=C=COc1ccccc1 + [H][H] → CC=CC=C=COc1ccccc1,hydrogenation of the C#C bond to C=C,-41.5
N=CCCc1ccccc1 + O[N+](=O)[O-] → N=CCCc1ccccc1[N+](=O)[O-] + O,nitration of the aromatic ring with nitric acid,-28.8
N=CCCc1ccccc1 + C → CCC=N + Cc1ccccc1,exchange of groups with methane,3.5